**Computed effects of one substituent (gas phase, 298.15 K, ±0.5 kcal/mol)**

Bond dissociation enthalpy:

{"substituent": "methoxy", "molecule": "COc1cccc(CCN(C)C)c1", "product": "COc1cccc([CH]CN(C)C)c1 + [H]", "bond_dissociation_enthalpy_kcal_per_mol": 87.2}
{"substituent": "acetyl", "molecule": "CC(=O)c1cccc(CCN(C)C)c1", "product": "CC(=O)c1cccc([CH]CN(C)C)c1 + [H]", "bond_dissociation_enthalpy_kcal_per_mol": 87.5}
{"substituent": "aminomethyl", "molecule": "CN(C)CCc1cccc(CN)c1", "product": "CN(C)C[CH]c1cccc(CN)c1 + [H]", "bond_dissociation_enthalpy_kcal_per_mol": 87.6}
{"substituent": "mercapto", "molecule": "CN(C)CCc1cccc(S)c1", "product": "CN(C)C[CH]c1cccc(S)c1 + [H]", "bond_dissociation_enthalpy_kcal_per_mol": 87.7}
{"substituent": "isopropyl", "molecule": "CC(C)c1cccc(CCN(C)C)c1", "product": "CC(C)c1cccc([CH]CN(C)C)c1 + [H]", "bond_dissociation_enthalpy_kcal_per_mol": 87.7}
{"substituent": "formyl", "molecule": "CN(C)CCc1cccc(C=O)c1", "product": "CN(C)C[CH]c1cccc(C=O)c1 + [H]", "bond_dissociation_enthalpy_kcal_per_mol": 87.7}
{"substituent": "hydroxymethyl", "molecule": "CN(C)CCc1cccc(CO)c1", "product": "CN(C)C[CH]c1cccc(CO)c1 + [H]", "bond_dissociation_enthalpy_kcal_per_mol": 87.7}
{"substituent": "vinyl", "molecule": "C=Cc1cccc(CCN(C)C)c1", "product": "C=Cc1cccc([CH]CN(C)C)c1 + [H]", "bond_dissociation_enthalpy_kcal_per_mol": 87.8}
{"substituent": "chloro", "molecule": "CN(C)CCc1cccc(Cl)c1", "product": "CN(C)C[CH]c1cccc(Cl)c1 + [H]", "bond_dissociation_enthalpy_kcal_per_mol": 87.8}
{"substituent": "ethyl", "molecule": "CCc1cccc(CCN(C)C)c1", "product": "CCc1cccc([CH]CN(C)C)c1 + [H]", "bond_dissociation_enthalpy_kcal_per_mol": 87.9}
{"substituent": "methyl", "molecule": "Cc1cccc(CCN(C)C)c1", "product": "Cc1cccc([CH]CN(C)C)c1 + [H]", "bond_dissociation_enthalpy_kcal_per_mol": 87.9}
{"substituent": "cyano", "molecule": "CN(C)CCc1cccc(C#N)c1", "product": "CN(C)C[CH]c1cccc(C#N)c1 + [H]", "bond_dissociation_enthalpy_kcal_per_mol": 87.9}
{"substituent": "H", "molecule": "CN(C)CCc1ccccc1", "product": "CN(C)C[CH]c1ccccc1 + [H]", "bond_dissociation_enthalpy_kcal_per_mol": 88.0}
{"substituent": "acetoxy", "molecule": "CC(=O)Oc1cccc(CCN(C)C)c1", "product": "CC(=O)Oc1cccc([CH]CN(C)C)c1 + [H]", "bond_dissociation_enthalpy_kcal_per_mol": 88.0}
{"substituent": "carbamoyl", "molecule": "CN(C)CCc1cccc(C(N)=O)c1", "product": "CN(C)C[CH]c1cccc(C(N)=O)c1 + [H]", "bond_dissociation_enthalpy_kcal_per_mol": 88.0}
{"substituent": "carboxy", "molecule": "CN(C)CCc1cccc(C(=O)O)c1", "product": "CN(C)C[CH]c1cccc(C(=O)O)c1 + [H]", "bond_dissociation_enthalpy_kcal_per_mol": 88.1}
{"substituent": "nitro", "molecule": "CN(C)CCc1cccc([N+](=O)[O-])c1", "product": "CN(C)C[CH]c1cccc([N+](=O)[O-])c1 + [H]", "bond_dissociation_enthalpy_kcal_per_mol": 88.1}
{"substituent": "ethynyl", "molecule": "C#Cc1cccc(CCN(C)C)c1", "product": "C#Cc1cccc([CH]CN(C)C)c1 + [H]", "bond_dissociation_enthalpy_kcal_per_mol": 88.1}
{"substituent": "amino", "molecule": "CN(C)CCc1cccc(N)c1", "product": "CN(C)C[CH]c1cccc(N)c1 + [H]", "bond_dissociation_enthalpy_kcal_per_mol": 88.3}
{"substituent": "cyclopropyl", "molecule": "CN(C)CCc1cccc(C2CC2)c1", "product": "CN(C)C[CH]c1cccc(C2CC2)c1 + [H]", "bond_dissociation_enthalpy_kcal_per_mol": 88.9}

{"substituent": "tert-butyl", "molecule": "CC(C)(C)c1ccnc(Cl)c1", "product": "CC(C)(C)c1[c]cnc(Cl)c1 + [H]", "bond_dissociation_enthalpy_kcal_per_mol": 113.1}
{"substituent": "isopropyl", "molecule": "CC(C)c1ccnc(Cl)c1", "product": "CC(C)c1[c]cnc(Cl)c1 + [H]", "bond_dissociation_enthalpy_kcal_per_mol": 113.6}
{"substituent": "cyclopropyl", "molecule": "Clc1cc(C2CC2)ccn1", "product": "Clc1cc(C2CC2)[c]cn1 + [H]", "bond_dissociation_enthalpy_kcal_per_mol": 113.7}
{"substituent": "vinyl", "molecule": "C=Cc1ccnc(Cl)c1", "product": "C=Cc1[c]cnc(Cl)c1 + [H]", "bond_dissociation_enthalpy_kcal_per_mol": 113.8}
{"substituent": "acetyl", "molecule": "CC(=O)c1ccnc(Cl)c1", "product": "CC(=O)c1[c]cnc(Cl)c1 + [H]", "bond_dissociation_enthalpy_kcal_per_mol": 113.8}
{"substituent": "aminomethyl", "molecule": "NCc1ccnc(Cl)c1", "product": "NCc1[c]cnc(Cl)c1 + [H]", "bond_dissociation_enthalpy_kcal_per_mol": 114.0}
{"substituent": "ethyl", "molecule": "CCc1ccnc(Cl)c1", "product": "CCc1[c]cnc(Cl)c1 + [H]", "bond_dissociation_enthalpy_kcal_per_mol": 114.1}
{"substituent": "hydroxymethyl", "molecule": "OCc1ccnc(Cl)c1", "product": "OCc1[c]cnc(Cl)c1 + [H]", "bond_dissociation_enthalpy_kcal_per_mol": 114.1}
{"substituent": "benzyl", "molecule": "Clc1cc(Cc2ccccc2)ccn1", "product": "Clc1cc(Cc2ccccc2)[c]cn1 + [H]", "bond_dissociation_enthalpy_kcal_per_mol": 114.4}
{"substituent": "acetoxy", "molecule": "CC(=O)Oc1ccnc(Cl)c1", "product": "CC(=O)Oc1[c]cnc(Cl)c1 + [H]", "bond_dissociation_enthalpy_kcal_per_mol": 114.6}
{"substituent": "acetamido", "molecule": "CC(=O)Nc1ccnc(Cl)c1", "product": "CC(=O)Nc1[c]cnc(Cl)c1 + [H]", "bond_dissociation_enthalpy_kcal_per_mol": 114.6}
{"substituent": "amino", "molecule": "Nc1ccnc(Cl)c1", "product": "Nc1[c]cnc(Cl)c1 + [H]", "bond_dissociation_enthalpy_kcal_per_mol": 114.8}
{"substituent": "methoxycarbonyl", "molecule": "COC(=O)c1ccnc(Cl)c1", "product": "COC(=O)c1[c]cnc(Cl)c1 + [H]", "bond_dissociation_enthalpy_kcal_per_mol": 115.5}
{"substituent": "bromo", "molecule": "Clc1cc(Br)ccn1", "product": "Clc1cc(Br)[c]cn1 + [H]", "bond_dissociation_enthalpy_kcal_per_mol": 115.6}
{"substituent": "carboxy", "molecule": "O=C(O)c1ccnc(Cl)c1", "product": "O=C(O)c1[c]cnc(Cl)c1 + [H]", "bond_dissociation_enthalpy_kcal_per_mol": 115.6}
{"substituent": "trifluoromethyl", "molecule": "FC(F)(F)c1ccnc(Cl)c1", "product": "FC(F)(F)c1[c]cnc(Cl)c1 + [H]", "bond_dissociation_enthalpy_kcal_per_mol": 115.9}
{"substituent": "chloro", "molecule": "Clc1ccnc(Cl)c1", "product": "Clc1[c]cnc(Cl)c1 + [H]", "bond_dissociation_enthalpy_kcal_per_mol": 116.0}
{"substituent": "formyl", "molecule": "O=Cc1ccnc(Cl)c1", "product": "O=Cc1[c]cnc(Cl)c1 + [H]", "bond_dissociation_enthalpy_kcal_per_mol": 116.5}
{"substituent": "fluoro", "molecule": "Fc1ccnc(Cl)c1", "product": "Fc1[c]cnc(Cl)c1 + [H]", "bond_dissociation_enthalpy_kcal_per_mol": 116.8}
{"substituent": "nitro", "molecule": "O=[N+]([O-])c1ccnc(Cl)c1", "product": "O=[N+]([O-])c1[c]cnc(Cl)c1 + [H]", "bond_dissociation_enthalpy_kcal_per_mol": 117.3}

Deprotonation enthalpy:

{"substituent": "formyl", "molecule": "O=CCCCCC[N+](=O)[O-]", "product": "O=C[CH-]CCCC[N+](=O)[O-]", "deprotonation_enthalpy_kcal_per_mol": 350.5}
{"substituent": "carboxy", "molecule": "O=C(O)CCCCC[N+](=O)[O-]", "product": "O=C(O)[CH-]CCCC[N+](=O)[O-]", "deprotonation_enthalpy_kcal_per_mol": 356.7}
{"substituent": "acetyl", "molecule": "CC(=O)CCCCC[N+](=O)[O-]", "product": "CC(=O)[CH-]CCCC[N+](=O)[O-]", "deprotonation_enthalpy_kcal_per_mol": 359.4}
{"substituent": "methylsulfonyl", "molecule": "CS(=O)(=O)CCCCC[N+](=O)[O-]", "product": "CS(=O)(=O)[CH-]CCCC[N+](=O)[O-]", "deprotonation_enthalpy_kcal_per_mol": 359.6}
{"substituent": "methoxycarbonyl", "molecule": "COC(=O)CCCCC[N+](=O)[O-]", "product": "COC(=O)[CH-]CCCC[N+](=O)[O-]", "deprotonation_enthalpy_kcal_per_mol": 359.8}
{"substituent": "carbamoyl", "molecule": "NC(=O)CCCCC[N+](=O)[O-]", "product": "NC(=O)[CH-]CCCC[N+](=O)[O-]", "deprotonation_enthalpy_kcal_per_mol": 365.9}
{"substituent": "cyano", "molecule": "N#CCCCCC[N+](=O)[O-]", "product": "N#C[CH-]CCCC[N+](=O)[O-]", "deprotonation_enthalpy_kcal_per_mol": 366.2}